## Proton affinities (computed, gas phase, 298.15 K, ±2 kJ/mol)

### NC(=O)c1cn[nH]c1

| ion formed | atom | proton affinity (kJ/mol) |
| --- | --- | --- |
| NC(=[OH+])c1cn[nH]c1 | O | 882 |
| NC(=O)c1c[nH][nH+]c1 | N | 872 |

### NC(=O)c1cn[nH]n1

| ion formed | atom | proton affinity (kJ/mol) |
| --- | --- | --- |
| NC(=[OH+])c1cn[nH]n1 | O | 865 |
| NC(=O)c1cn[nH][nH+]1 | N | 820 |
| NC(=O)c1c[nH+][nH]n1 | N | 815 |

### NC(=O)c1cnc(Br)c(OC(=O)C2NCCCO2)c1

| ion formed | atom | proton affinity (kJ/mol) |
| --- | --- | --- |
| NC(=O)c1cnc(Br)c(OC(=O)C2[NH2+]CCCO2)c1 | N | 932 |
| NC(=O)c1c[nH+]c(Br)c(OC(=O)C2NCCCO2)c1 | N | 917 |
| NC(=[OH+])c1cnc(Br)c(OC(=O)C2NCCCO2)c1 | O | 867 |
| NC(=O)c1cnc(Br)c(OC(=[OH+])C2NCCCO2)c1 | O | 854 |

### NC(=O)c1cncnn1

| ion formed | atom | proton affinity (kJ/mol) |
| --- | --- | --- |
| NC(=O)c1cnc[nH+]n1 | N | 852 |
| NC(=O)c1cncn[nH+]1 | N | 848 |
| NC(=[OH+])c1cncnn1 | O | 835 |
| NC(=O)c1c[nH+]cnn1 | N | 825 |